Geometry (computed, gas phase, Å, at the energy minimum)

40
C11H25OPSSi
H -1.5373 1.2341 0.7065
H 0.0946 -2.3640 -1.3752
C 3.5479 -0.1664 2.3322
H 0.3374 -0.7444 -2.0260
C -1.1426 2.1140 -1.9075
H -1.2874 1.0777 -2.2155
C 0.4517 2.1346 -4.1344
C -0.2007 3.8749 0.0255
H -0.6697 -3.7355 2.5376
C -0.6711 -3.2414 1.5667
P 0.2301 2.2341 -0.6734
O 2.1696 -0.1958 2.0417
H 1.2981 2.0260 -3.4601
H 2.4601 -0.2039 -0.0129
H -0.5881 -1.3014 2.6945
H 0.1786 -3.6120 0.9919
H 0.0661 1.1548 -4.4115
H 2.2762 -1.7973 0.7246
H -0.0156 1.4394 1.5776
C -0.8401 -1.7002 1.7100
C -2.3634 -1.8940 1.4471
H -2.9296 -1.9368 2.3766
H -2.7232 -4.1106 1.1886
Si 0.0594 -0.6741 0.4366
H 0.4705 4.1037 0.8520
H 0.7697 2.6590 -5.0320
C 1.9139 -0.7595 0.7623
H -1.9780 -3.2970 -0.1938
H 3.6668 0.2776 3.3172
H 3.9693 -1.1765 2.3371
H -1.2835 -1.2842 -1.5770
C -2.0585 -3.3025 0.8918
C -0.4509 1.1202 0.6246
C -0.2300 -1.3249 -1.2956
H -1.2310 3.8983 0.3851
H -2.0773 2.4688 -1.4670
S -0.8415 3.1282 -3.3712
H -2.8598 -1.1923 0.7751
H -0.0695 4.6340 -0.7452
H 4.0891 0.4350 1.5954
SMILES: COC[Si@](C)(C[P@](C)CSC)C1CCC1